## Tautomers (calculated, isolated molecules, 298.15 K, machine-learned potential, ±0.6 kcal/mol)

tautomer A,tautomer B,ΔH (A to B) (kcal/mol),ΔG (A to B) (kcal/mol)
COC(O)=CNS(=O)(=O)CC(C)C,COC(=O)CNS(=O)(=O)CC(C)C,-23.9,-24.0
COC(O)=CNS(=O)(=O)C=CO,COC(=O)CNS(=O)(=O)CC=O,-28.1,-28.4
COC(O)=CNS(=O)(=O)CC=O,COC(=O)CNS(=O)(=O)CC=O,-23.8,-23.1
COC(=O)CNS(=O)(=O)C=CO,COC(=O)CNS(=O)(=O)CC=O,-2.0,-2.4
COC(O)=CNS(=O)(=O)CCN,COC(=O)CNS(=O)(=O)CCN,-25.8,-24.6
COC(O)=CNS(=O)(=O)CCc1ccccc1,COC(=O)CNS(=O)(=O)CCc1ccccc1,-24.2,-24.3
COC(O)=CNS(=O)(=O)CN,COC(=O)CNS(=O)(=O)CN,-24.6,-24.4
COC(O)=CNS(=O)(=O)CN(C)C,COC(=O)CNS(=O)(=O)CN(C)C,-22.7,-22.8
COC(=O)CNS(=O)(=O)CN=C(C)O,COC(=O)CNS(=O)(=O)CNC(C)=O,-13.1,-13.3
C=C(O)NCS(=O)(=O)NCC(=O)OC,COC(=O)CNS(=O)(=O)CNC(C)=O,-27.2,-27.3
COC(O)=CNS(=O)(=O)CNC(C)=O,COC(=O)CNS(=O)(=O)CNC(C)=O,-20.7,-20.4
COC(O)=CNS(=O)(=O)CN=C(C)O,COC(=O)CNS(=O)(=O)CNC(C)=O,-31.6,-33.1
C=C(O)OCS(=O)(=O)NC=C(O)OC,COC(=O)CNS(=O)(=O)COC(C)=O,-53.8,-54.6
COC(O)=CNS(=O)(=O)COC(C)=O,COC(=O)CNS(=O)(=O)COC(C)=O,-26.7,-26.8
C=C(O)OCS(=O)(=O)NCC(=O)OC,COC(=O)CNS(=O)(=O)COC(C)=O,-25.6,-26.6
COC(O)=CNS(=O)(=O)CS,COC(=O)CNS(=O)(=O)CS,-27.1,-26.5
COC(O)=CNS(=O)(=O)CS(C)(=O)=O,COC(=O)CNS(=O)(=O)CS(C)(=O)=O,-20.2,-20.0
COC(O)=CNS(=O)(=O)CSC,COC(=O)CNS(=O)(=O)CSC,-29.4,-28.8
COC(O)=CNS(=O)(=O)Cc1ccccc1,COC(=O)CNS(=O)(=O)Cc1ccccc1,-24.9,-24.6